## Geometry and vibrations, calculated (gas phase, Å, at the energy minimum)

### c1cc2c(cn1)C[C@@H]1CCC[C@H]21, C11H13N

Frequencies (harmonic, cm-1): 37, 105, 187, 230, 269, 372, 416, 432, 489, 543, 562, 601, 643, 734, 757, 803, 819, 845, 851, 882, 900, 921, 936, 950, 973, 993, 995, 1034, 1059, 1069, 1114, 1138, 1160, 1193, 1202, 1207, 1221, 1243, 1262, 1267, 1285, 1307, 1327, 1338, 1342, 1346, 1361, 1367, 1449, 1489, 1493, 1497, 1512, 1522, 1619, 1643, 3034, 3035, 3040, 3044, 3066, 3076, 3093, 3097, 3099, 3109, 3160, 3170, 3190
Zero-point energy: 571 kJ/mol
Entropy at 298.15 K (vibrations below 60 cm^-1 counted as 60): 390.8 J/(mol K)
Rotational constants (GHz): 2.071, 0.759, 0.634

25
c1cc2c(cn1)C[C@@H]1CCC[C@H]21
C -1.0584 -0.9374 -0.4617
C -0.1645 2.3904 0.3102
C 1.6665 0.9019 0.5990
C -1.7051 0.3951 -0.2091
C -0.7939 1.0929 0.8351
C 0.8504 -2.2507 0.1281
H -1.3538 1.2698 1.7513
C -1.4634 -1.9706 -1.2980
H 1.7740 -2.4127 0.6676
C 1.1061 1.9186 -0.3931
H 0.1093 3.0382 1.1458
C 0.3589 -3.2267 -0.7317
H -0.8427 2.9493 -0.3342
H -2.3729 -1.8928 -1.8823
H 1.8007 2.7258 -0.6192
N -0.7715 -3.1048 -1.4375
H -1.7630 0.9799 -1.1301
C 0.4198 0.1360 1.0906
H 0.5204 -0.1356 2.1416
H 2.4133 0.2355 0.1685
H -2.7256 0.2833 0.1586
H 2.1296 1.4289 1.4352
H 0.8523 1.4217 -1.3331
C 0.1160 -1.0800 0.2629
H 0.8975 -4.1561 -0.8644

### CC(C)(C)[C@@H]1C[C@H]1/C=C\OC(F)(F)F, C10H15F3O

Frequencies (harmonic, cm-1): 5, 19, 34, 66, 92, 145, 183, 194, 226, 271, 277, 299, 315, 327, 369, 391, 432, 443, 470, 487, 547, 567, 626, 633, 710, 734, 742, 843, 868, 909, 920, 924, 948, 951, 953, 961, 1021, 1033, 1056, 1067, 1081, 1113, 1134, 1198, 1204, 1231, 1238, 1259, 1269, 1278, 1310, 1323, 1337, 1400, 1402, 1411, 1432, 1461, 1488, 1491, 1492, 1506, 1511, 1517, 1526, 1735, 3023, 3026, 3036, 3100, 3103, 3104, 3104, 3109, 3115, 3124, 3145, 3180, 3198, 3235, 3236
Zero-point energy: 623 kJ/mol
Entropy at 298.15 K (vibrations below 60 cm^-1 counted as 60): 510.4 J/(mol K)
Rotational constants (GHz): 1.409, 0.271, 0.256

29
CC(C)(C)[C@@H]1C[C@H]1/C=C\OC(F)(F)F
C 1.5937 -0.2639 1.6871
H 3.3559 -0.1788 -0.3666
C -0.4240 -1.4319 -1.3921
H 3.1972 -2.3382 0.8607
H 2.6270 -0.1422 2.0150
H -3.7031 1.4533 0.2568
C 2.1521 -2.4231 0.5601
C -2.1226 0.0944 -0.2003
F -1.7812 4.5706 -0.5660
H -2.7272 -0.7586 0.0792
C 0.0674 -1.2266 0.0055
H 1.0488 -0.7889 2.4730
H -0.4787 -1.7838 0.7600
H 1.1513 0.7263 1.5721
H 1.6229 -2.9850 1.3310
H -0.2130 0.7316 -0.9898
F -2.8835 3.7607 1.0995
C -0.7490 -0.1460 -0.6608
F -3.7376 3.7181 -0.8659
H 1.9272 0.7203 -0.8561
O -1.9754 2.4293 -0.4343
H -1.2318 -2.1317 -1.5495
H 2.1082 -2.9952 -0.3674
C 1.5306 -1.0394 0.3717
H 0.2804 -1.3605 -2.2067
C -2.6945 1.2871 -0.0862
H 2.3282 -0.8131 -1.6446
C 2.3207 -0.2828 -0.6925
C -2.5898 3.5980 -0.1930

### Cc1cc(Cc2ccccc2)nc(N(C)C)c1, C15H18N2

Frequencies (harmonic, cm-1): 12, 28, 44, 48, 68, 120, 135, 163, 165, 203, 216, 232, 268, 276, 323, 393, 404, 411, 465, 509, 521, 537, 579, 580, 616, 632, 695, 714, 755, 774, 820, 843, 860, 866, 886, 925, 945, 980, 989, 1000, 1005, 1016, 1019, 1051, 1061, 1062, 1086, 1099, 1132, 1162, 1168, 1174, 1184, 1199, 1224, 1230, 1281, 1286, 1315, 1320, 1339, 1365, 1407, 1427, 1442, 1453, 1480, 1483, 1485, 1489, 1492, 1494, 1501, 1514, 1520, 1531, 1545, 1615, 1632, 1652, 1656, 2987, 2994, 3042, 3054, 3087, 3104, 3106, 3109, 3129, 3137, 3167, 3168, 3176, 3182, 3186, 3193, 3204, 3215
Zero-point energy: 783 kJ/mol
Entropy at 298.15 K (vibrations below 60 cm^-1 counted as 60): 543.0 J/(mol K)
Rotational constants (GHz): 0.722, 0.289, 0.234

35
Cc1cc(Cc2ccccc2)nc(N(C)C)c1
H 1.9651 -2.3019 -0.6026
C -2.2092 -0.9146 -3.1124
H 2.6590 -0.8257 0.0734
H -1.7576 -1.4292 -3.9603
C -1.0673 3.7680 -1.2784
C -0.2049 -1.1414 -1.6070
H 0.9990 4.4008 0.1339
C 0.2720 -2.5339 3.8644
H -1.8214 1.6877 -2.4613
C 0.7414 -0.5586 -0.7795
N 0.8035 0.7590 -0.5520
C -1.0948 1.0393 -1.9971
C 1.0473 -3.1410 1.6657
C -1.1514 -0.3234 -2.2274
H 0.4376 -4.5544 3.1609
H 0.2207 -0.4260 4.2731
C 0.9255 -0.8268 2.2905
H -1.9849 3.5167 -0.7333
H 1.8008 2.8209 0.1854
H -0.7957 4.7931 -1.0414
C 1.7399 -1.4024 -0.0296
C 1.2299 -1.8003 1.3363
C 0.4506 -1.1907 3.5439
H -0.0955 -2.8172 4.8405
H -0.2174 -2.2134 -1.7520
C -0.0867 1.5532 -1.1568
H 1.2823 -3.9050 0.9354
H -2.8788 -0.1471 -3.4947
C 0.5719 -3.5086 2.9218
N 0.0405 2.9062 -0.9294
H 0.3567 3.1003 1.1599
H 1.0566 0.2166 2.0352
H -2.8019 -1.6461 -2.5636
C 0.8427 3.3270 0.2042
H -1.2754 3.7188 -2.3456

### OCC[C@@H]1CC[C@@H]1/C=N/c1cnccn1, C11H15N3O

Frequencies (harmonic, cm-1): 45, 64, 84, 104, 122, 150, 163, 206, 252, 275, 290, 347, 369, 428, 498, 517, 537, 574, 631, 661, 711, 736, 768, 790, 812, 853, 858, 885, 907, 938, 954, 962, 979, 986, 998, 1010, 1036, 1050, 1077, 1094, 1122, 1135, 1146, 1181, 1189, 1208, 1220, 1245, 1255, 1269, 1281, 1290, 1299, 1315, 1334, 1387, 1396, 1410, 1414, 1437, 1444, 1484, 1490, 1502, 1509, 1512, 1566, 1628, 1688, 3009, 3022, 3055, 3059, 3066, 3074, 3081, 3082, 3088, 3114, 3142, 3185, 3192, 3204, 3649
Zero-point energy: 665 kJ/mol
Entropy at 298.15 K (vibrations below 60 cm^-1 counted as 60): 480.8 J/(mol K)
Rotational constants (GHz): 1.198, 0.369, 0.302

30
OCC[C@@H]1CC[C@@H]1/C=N/c1cnccn1
N -4.4035 1.1138 -0.3569
H -3.1438 1.1185 2.7568
H 3.4793 0.1888 -1.8350
H 1.0527 0.1652 -2.4402
H 2.5076 0.0371 2.4489
H -0.7417 -1.5704 0.4154
H -5.2337 1.6089 1.4740
H -0.2568 0.1411 1.8951
H 1.5481 1.5052 2.2918
H 1.2978 1.1376 -0.1272
H -3.3111 0.5803 -2.0291
C -0.3481 -1.0151 -0.4369
C -3.1876 0.9836 1.6847
H 1.3875 -1.4184 -3.1646
O 0.5492 -0.3088 2.1891
H 2.7276 -1.4807 0.4749
C 2.8976 -0.7085 -1.6304
C -3.2988 0.6941 -0.9538
H 2.9833 1.1159 0.3529
C 0.9821 -1.4120 -0.9512
C -4.3421 1.2581 0.9741
N -2.0733 0.5439 1.0860
C 1.6801 0.4913 1.9021
C 2.2465 -0.8016 -0.2288
C 1.4987 -0.8118 -2.2691
C 2.0441 0.5589 0.4243
H 1.0707 -2.4987 -0.9415
C -2.1328 0.3885 -0.2359
N -0.9854 -0.0194 -0.9220
H 3.5059 -1.5854 -1.8474

### OCC[C@@H]1CC[C@@H]1/C=N\c1cnccn1, C11H15N3O

Frequencies (harmonic, cm-1): 41, 63, 78, 105, 123, 133, 144, 194, 212, 252, 321, 338, 412, 428, 450, 523, 566, 593, 622, 633, 646, 676, 743, 780, 830, 842, 861, 889, 917, 930, 955, 956, 976, 986, 992, 1013, 1035, 1064, 1077, 1085, 1115, 1157, 1165, 1181, 1205, 1215, 1224, 1256, 1264, 1264, 1272, 1287, 1294, 1317, 1342, 1362, 1395, 1418, 1421, 1448, 1464, 1487, 1492, 1505, 1509, 1519, 1565, 1625, 1702, 3018, 3034, 3055, 3059, 3067, 3082, 3089, 3090, 3115, 3126, 3135, 3182, 3192, 3204, 3670
Zero-point energy: 664 kJ/mol
Entropy at 298.15 K (vibrations below 60 cm^-1 counted as 60): 485.2 J/(mol K)
Rotational constants (GHz): 1.055, 0.412, 0.342

30
OCC[C@@H]1CC[C@@H]1/C=N\c1cnccn1
N 3.9189 0.0882 1.8922
N 1.6402 -0.7242 -0.8165
H 3.4796 0.1035 3.9160
H -1.8532 0.7253 -2.9543
H -2.7856 2.0126 -2.1760
O -1.6578 -1.0893 1.5702
C -1.7048 -1.7674 0.3275
C 2.0585 -0.4516 0.4896
C 3.0779 -0.0543 2.9255
H -3.3735 -0.8761 -0.7059
N 1.2271 -0.5903 1.5213
H -0.7337 -0.8243 1.6768
H 0.3626 -0.4753 -2.3345
C 0.6113 -0.1600 -1.3206
H 1.0826 -0.5231 3.5802
C -0.5652 2.0258 -1.7479
H -2.0532 -1.3733 -1.7459
H -2.2544 1.0653 0.0566
C -1.7924 0.5367 -0.7758
H -2.3176 -2.6615 0.4483
C -1.9186 1.3642 -2.0728
C -2.2843 -0.8995 -0.7869
H 0.1065 1.1993 0.2396
H 0.1431 2.1562 -2.5645
C -0.2629 0.8865 -0.7318
C 1.7518 -0.3983 2.7395
H 4.0704 -0.0447 -0.1641
H -0.6845 2.9744 -1.2293
C 3.4110 -0.1268 0.6891
H -0.6999 -2.0979 0.0545